Computed positions (Å), relaxed molecules. Atoms in the order of the SMILES, hydrogens last

| atom | x (Å) | y (Å) | z (Å) |
| --- | --- | --- | --- |
| C1 | -0.980 | 1.015 | -3.776 |
| C2 | -0.867 | 0.705 | -2.477 |
| C3 | -0.089 | -0.436 | -2.043 |
| C4 | 0.132 | -0.777 | -0.747 |
| C5 | 0.858 | -2.013 | -0.423 |
| O6 | 1.009 | -2.456 | 0.692 |
| S7 | 1.600 | -3.156 | -1.716 |
| C8 | 3.269 | -2.901 | -1.087 |
| O9 | 1.608 | -2.635 | -3.106 |
| C10 | -0.321 | 0.040 | 0.405 |
| C11 | 0.061 | 1.377 | 0.506 |
| C12 | -0.364 | 2.157 | 1.576 |
| C13 | -1.175 | 1.622 | 2.574 |
| C14 | -1.608 | 2.450 | 3.750 |
| C15 | -1.550 | 0.282 | 2.470 |
| C16 | -1.127 | -0.504 | 1.407 |
| H17 | -1.569 | 1.859 | -4.104 |
| H18 | -0.479 | 0.427 | -4.533 |
| H19 | -1.370 | 1.303 | -1.728 |
| H20 | 0.326 | -1.065 | -2.821 |
| H21 | 3.552 | -1.867 | -1.271 |
| H22 | 3.904 | -3.572 | -1.660 |
| H23 | 3.296 | -3.147 | -0.029 |
| H24 | 0.698 | 1.807 | -0.256 |
| H25 | -0.060 | 3.195 | 1.635 |
| H26 | -0.969 | 2.258 | 4.612 |
| H27 | -1.550 | 3.514 | 3.525 |
| H28 | -2.631 | 2.215 | 4.040 |
| H29 | -2.183 | -0.154 | 3.233 |
| H30 | -1.426 | -1.540 | 1.352 |

SMILES: C=C/C=C(/C(=O)[S@](C)=O)c1ccc(C)cc1

| atom | x (Å) | y (Å) | z (Å) |
| --- | --- | --- | --- |
| C1 | 1.882 | 1.956 | -0.125 |
| C2 | 1.096 | 0.684 | 0.002 |
| O3 | 1.289 | -0.271 | -0.742 |
| N4 | 0.152 | 0.650 | 0.976 |
| C5 | -0.664 | -0.501 | 1.202 |
| O6 | -1.772 | -0.554 | 0.293 |
| S7 | -1.798 | -1.713 | -0.802 |
| O8 | -3.120 | -1.746 | -1.281 |
| O9 | -1.167 | -2.853 | -0.238 |
| O10 | -0.914 | -1.129 | -1.935 |
| H11 | 1.476 | 2.526 | -0.959 |
| H12 | 2.911 | 1.703 | -0.360 |
| H13 | 1.844 | 2.566 | 0.774 |
| H14 | -0.051 | 1.494 | 1.479 |
| H15 | -1.092 | -0.435 | 2.196 |
| H16 | -0.069 | -1.405 | 1.101 |
| H17 | -0.002 | -0.973 | -1.588 |

SMILES: CC(=O)NCOS(=O)(=O)O

| atom | x (Å) | y (Å) | z (Å) |
| --- | --- | --- | --- |
| C1 | -0.512 | 0.166 | -3.841 |
| N2 | -0.195 | 0.628 | -2.501 |
| C3 | -1.026 | 1.756 | -2.125 |
| C4 | -0.322 | -0.439 | -1.538 |
| O5 | 0.713 | -1.393 | -1.680 |
| C6 | 1.979 | -0.890 | -1.385 |
| O7 | 2.121 | -0.470 | -0.046 |
| C8 | 1.965 | -1.480 | 0.906 |
| O9 | 0.631 | -1.678 | 1.303 |
| C10 | 0.056 | -0.713 | 2.082 |
| C11 | -1.191 | -1.039 | 2.615 |
| C12 | -1.862 | -0.128 | 3.414 |
| C13 | -1.297 | 1.116 | 3.692 |
| C14 | -0.060 | 1.435 | 3.151 |
| C15 | 0.625 | 0.532 | 2.339 |
| H16 | 0.106 | -0.693 | -4.085 |
| H17 | -0.309 | 0.960 | -4.559 |
| H18 | -1.569 | -0.126 | -3.934 |
| H19 | -0.749 | 2.103 | -1.131 |
| H20 | -0.872 | 2.569 | -2.832 |
| H21 | -2.099 | 1.509 | -2.121 |
| H22 | -1.247 | -1.015 | -1.664 |
| H23 | -0.305 | -0.004 | -0.539 |
| H24 | 2.669 | -1.707 | -1.598 |
| H25 | 2.205 | -0.007 | -1.979 |
| H26 | 2.285 | -2.442 | 0.509 |
| H27 | 2.566 | -1.192 | 1.770 |
| H28 | -1.610 | -2.011 | 2.393 |
| H29 | -2.825 | -0.390 | 3.826 |
| H30 | -1.821 | 1.827 | 4.315 |
| H31 | 0.384 | 2.401 | 3.348 |
| H32 | 1.567 | 0.813 | 1.895 |

SMILES: CN(C)COCOCOc1ccccc1

| atom | x (Å) | y (Å) | z (Å) |
| --- | --- | --- | --- |
| O1 | 1.850 | 1.364 | -1.906 |
| C2 | 1.236 | 0.923 | -1.029 |
| C3 | 0.583 | 0.416 | -0.005 |
| Si4 | 1.589 | -0.528 | 1.221 |
| C5 | -0.922 | 0.566 | 0.107 |
| C6 | -1.646 | -0.427 | -0.766 |
| F7 | -1.406 | -0.146 | -2.074 |
| F8 | -2.987 | -0.314 | -0.573 |
| H9 | 1.445 | 0.076 | 2.560 |
| H10 | 2.999 | -0.501 | 0.793 |
| H11 | 1.111 | -1.923 | 1.301 |
| H12 | -1.259 | 1.561 | -0.180 |
| H13 | -1.234 | 0.399 | 1.137 |
| H14 | -1.360 | -1.463 | -0.589 |

SMILES: O=C=C([SiH3])CC(F)F

| atom | x (Å) | y (Å) | z (Å) |
| --- | --- | --- | --- |
| C1 | -0.865 | -2.125 | 2.034 |
| C2 | -1.442 | -1.447 | 1.041 |
| C3 | -1.526 | -1.986 | -0.357 |
| C4 | -2.043 | -0.100 | 1.220 |
| C5 | -1.633 | 0.835 | 2.309 |
| C6 | -1.234 | 1.147 | 0.885 |
| C7 | 0.178 | 1.019 | 0.493 |
| C8 | 0.777 | 1.784 | -0.423 |
| C9 | 2.212 | 1.628 | -0.838 |
| C10 | 2.265 | 1.093 | -2.260 |
| C11 | 2.148 | -0.401 | -2.415 |
| O12 | 2.369 | 1.837 | -3.209 |
| H13 | -0.822 | -1.730 | 3.039 |
| H14 | -0.430 | -3.101 | 1.861 |
| H15 | -1.032 | -1.307 | -1.054 |
| H16 | -1.068 | -2.970 | -0.436 |
| H17 | -2.568 | -2.063 | -0.675 |
| H18 | -3.078 | -0.037 | 0.905 |
| H19 | -2.391 | 1.451 | 2.769 |
| H20 | -0.839 | 0.520 | 2.970 |
| H21 | -1.778 | 1.940 | 0.389 |
| H22 | 0.752 | 0.246 | 0.996 |
| H23 | 0.209 | 2.553 | -0.937 |
| H24 | 2.717 | 0.937 | -0.161 |
| H25 | 2.725 | 2.588 | -0.827 |
| H26 | 1.336 | -0.783 | -1.797 |
| H27 | 3.071 | -0.865 | -2.063 |
| H28 | 1.988 | -0.658 | -3.457 |

SMILES: C=C(C)[C@H]1C[C@H]1/C=C/CC(C)=O

| atom | x (Å) | y (Å) | z (Å) |
| --- | --- | --- | --- |
| C1 | -2.423 | 1.248 | -0.312 |
| C2 | -1.300 | 0.634 | 0.076 |
| C3 | -0.999 | 0.499 | 1.536 |
| O4 | 0.304 | 1.011 | 1.780 |
| C5 | 0.748 | 0.910 | 3.052 |
| C6 | 0.082 | 0.394 | 4.088 |
| Br7 | 0.887 | 0.342 | 5.788 |
| C8 | -0.359 | 0.019 | -0.886 |
| C9 | 0.435 | -1.072 | -0.520 |
| C10 | 1.287 | -1.674 | -1.433 |
| C11 | 1.369 | -1.180 | -2.735 |
| C12 | 2.247 | -1.798 | -3.685 |
| N13 | 2.955 | -2.298 | -4.453 |
| C14 | 0.602 | -0.075 | -3.110 |
| C15 | -0.247 | 0.516 | -2.189 |
| H16 | -3.083 | 1.702 | 0.413 |
| H17 | -2.719 | 1.295 | -1.350 |
| H18 | -1.037 | -0.550 | 1.850 |
| H19 | -1.735 | 1.054 | 2.124 |
| H20 | 1.746 | 1.309 | 3.157 |
| H21 | -0.913 | -0.012 | 4.058 |
| H22 | 0.392 | -1.462 | 0.486 |
| H23 | 1.889 | -2.522 | -1.144 |
| H24 | 0.684 | 0.318 | -4.113 |
| H25 | -0.814 | 1.390 | -2.478 |

SMILES: C=C(CO/C=C/Br)c1ccc(C#N)cc1